Proton affinities of COC(=O)C(CO)Cc1ccc(F)cc1, calculated (isolated molecules, 298.15 K, machine-learned potential, ±0.6 kcal/mol)

ion formed: atom | proton affinity (kcal/mol)
COC(=[OH+])C(CO)Cc1ccc(F)cc1: O | 208.8
C[OH+]C(=O)C(CO)Cc1ccc(F)cc1: O | 192.0